**Bond dissociation enthalpies (calculated, isolated molecules, 298.15 K, ±1.8 kJ/mol)**

O=C(O)C(=O)C1CC1:

bond: radicals formed, bond dissociation enthalpy (kJ/mol)
C-O: O=[C]C(=O)C1CC1 + [OH], 453
C-C: O=[C]O + O=[C]C1CC1, 344
C-C: O=[C]C(=O)O + [CH]1CC1, 420
O-H: [O]C(=O)C(=O)C1CC1 + [H], 474
C-H: O=C(O)C(=O)[C]1CC1 + [H], 437
C-H: O=C(O)C(=O)C1[CH]C1 + [H], 460

C#CC1(S)CC(F)CO1:

C-C: [C]#C + FC1CO[C](S)C1, 478
C-S: C#C[C]1CC(F)CO1 + [SH], 243
C-F: C#CC1(S)C[CH]CO1 + [F], 468
C-H: [C]#CC1(S)CC(F)CO1 + [H], 558
S-H: C#CC1([S])CC(F)CO1 + [H], 372
C-H: C#CC1(S)[CH]C(F)CO1 + [H], 419
C-H: C#CC1(S)C[C](F)CO1 + [H], 420
C-H: C#CC1(S)CC(F)[CH]O1 + [H], 393

OC(CF)CCl:

C-O: [OH] + FC[CH]CCl, 400
C-C: O[CH]CCl + [CH2]F, 364
C-F: [CH2]C(O)CCl + [F], 470
C-C: O[CH]CF + [CH2]Cl, 357
C-Cl: [CH2]C(O)CF + [Cl], 355
O-H: [O]C(CF)CCl + [H], 456
C-H: O[C](CF)CCl + [H], 388
C-H: OC([CH]F)CCl + [H], 423
C-H: OC([CH]Cl)CF + [H], 416

C#CNC(=S)NN:

C-N: [C]#C + [NH]C(=S)NN, 472
C-N: C#C[NH] + NN[C]=S, 311
C-N: C#CN[C]=S + [NH]N, 337
N-N: C#CNC([NH])=S + [NH2], 269
C-H: [C]#CNC(=S)NN + [H], 503
N-H: C#C[N]C(=S)NN + [H], 378
N-H: C#CNC(=S)[N]N + [H], 332
N-H: C#CNC(=S)N[NH] + [H], 354

C=C(C)CC=S:

C-C: C=[C]CC=S + [CH3], 418
C-C: C=[C]C + [CH2]C=S, 329
C-C: [CH2]C(=C)C + [CH]=S, 300
C-H: [CH]=C(C)CC=S + [H], 469
C-H: [CH2]C(=C)CC=S + [H], 371
C-H: C=C(C)[CH]C=S + [H], 313
C-H: C=C(C)C[C]=S + [H], 382